# Conformers of C[C@@H](CO)c1ccc(C#N)cc1, computed (gas phase, atoms numbered as in the SMILES, hydrogens last, machine-learned potential, ±0.1 kcal/mol)

conformer,shape,energy above the lowest (kcal/mol)
1,C1-C2-C3-O4 -175°; C2-C3-O4-H19 -62°; C1-C2-C5-C6 -56°,0.00
2,C1-C2-C3-O4 -60°; C2-C3-O4-H19 -179°; C1-C2-C5-C6 124°,0.76
3,C1-C2-C3-O4 58°; C2-C3-O4-H19 176°; C1-C2-C5-C6 -54°,0.94
4,C1-C2-C3-O4 180°; C2-C3-O4-H19 65°; C1-C2-C5-C6 -65°,1.46
5,C1-C2-C3-O4 56°; C2-C3-O4-H19 58°; C1-C2-C5-C6 50°,2.97